Geometry and vibrations (calculated, isolated molecules, Å, at the energy minimum)

CS[C@H](C)CCC1CC1, C8H16S:

25
CS[C@H](C)CCC1CC1 C8H16S
C 1.1186 -0.7729 2.6748
S -0.4942 -0.4084 1.9610
C -0.3464 -1.1565 0.3084
C -0.3085 -2.6764 0.3748
C 0.8255 -0.6112 -0.5042
C 0.8077 0.8931 -0.7528
C -0.3770 1.3461 -1.5656
C -1.6477 1.7676 -0.8795
C -0.7754 2.7929 -1.5508
H 1.0722 -0.4411 3.7093
H 1.9144 -0.2307 2.1690
H 1.3288 -1.8398 2.6626
H -1.2784 -0.8432 -0.1660
H -0.3363 -3.0952 -0.6325
H -1.1533 -3.0653 0.9388
H 0.6098 -3.0249 0.8485
H 1.7605 -0.8966 -0.0153
H 0.8216 -1.1308 -1.4680
H 1.7280 1.1718 -1.2721
H 0.8064 1.4245 0.2023
H -0.5010 0.8345 -2.5129
H -1.6516 1.7485 0.2007
H -2.5890 1.5221 -1.3478
H -0.2057 3.4544 -0.9144
H -1.1287 3.2377 -2.4684

Vibrational wavenumbers, cm⁻¹: 37, 62, 84, 112, 182, 196, 222, 233, 274, 312, 366, 376, 441, 531, 622, 742, 767, 798, 821, 846, 888, 938, 958, 967, 972, 988, 1022, 1049, 1077, 1081, 1109, 1134, 1140, 1155, 1206, 1228, 1248, 1274, 1312, 1329, 1352, 1357, 1392, 1412, 1432, 1473, 1474, 1486, 1488, 1498, 1500, 1506, 1519, 3014, 3024, 3032, 3046, 3053, 3067, 3070, 3101, 3129, 3133, 3138, 3140, 3144, 3145, 3226, 3238
Zero-point energy: 590 kJ/mol
Entropy at 298.15 K (vibrations below 60 cm^-1 counted as 60): 437.1 J/(mol K)
Rotational constants (GHz): 2.145, 0.793, 0.734

CS[C@H](C)CCCN, C6H15NS:

23
CS[C@H](C)CCCN C6H15NS
C 1.4903 -1.1500 -1.5224
S 1.6946 0.6378 -1.4253
C 1.2817 0.9556 0.3203
C 2.3854 0.4771 1.2531
C -0.0725 0.3865 0.7318
C -1.2610 0.9211 -0.0534
C -2.5125 0.0831 0.1582
N -2.3379 -1.2334 -0.4615
H 2.1243 -1.6645 -0.8035
H 0.4525 -1.4433 -1.3771
H 1.8049 -1.4330 -2.5243
H 1.2363 2.0479 0.3516
H 2.1479 0.7428 2.2848
H 3.3431 0.9195 0.9886
H 2.4853 -0.6076 1.2080
H -0.2153 0.6087 1.7940
H -0.0483 -0.7013 0.6474
H -1.4606 1.9568 0.2318
H -1.0195 0.9322 -1.1194
H -2.6744 -0.0726 1.2266
H -3.3851 0.6233 -0.2239
H -3.1029 -1.8469 -0.2163
H -2.3564 -1.1396 -1.4692

Vibrational wavenumbers, cm⁻¹: 33, 64, 101, 164, 174, 195, 231, 249, 266, 282, 350, 396, 452, 512, 630, 739, 774, 843, 894, 931, 954, 971, 980, 1004, 1042, 1054, 1108, 1118, 1152, 1162, 1247, 1292, 1309, 1324, 1341, 1357, 1359, 1407, 1414, 1423, 1475, 1493, 1496, 1500, 1505, 1512, 1520, 1658, 2995, 3019, 3029, 3032, 3034, 3042, 3058, 3072, 3087, 3101, 3128, 3131, 3141, 3500, 3587
Zero-point energy: 547 kJ/mol
Entropy at 298.15 K (vibrations below 60 cm^-1 counted as 60): 427.5 J/(mol K)
Rotational constants (GHz): 2.314, 0.981, 0.837

CS[C@H](C)CCCl, C5H11ClS:

18
CS[C@H](C)CCCl C5H11ClS
C 1.3856 0.1976 -2.2183
S 0.3709 -0.9078 -1.2245
C 0.1887 0.1012 0.2762
C 1.4537 0.1002 1.1196
C -0.9936 -0.4366 1.0752
C -2.3417 -0.2781 0.4047
Cl -2.7626 1.4497 0.1887
H 1.5203 -0.2824 -3.1846
H 0.8809 1.1507 -2.3632
H 2.3624 0.3570 -1.7675
H -0.0412 1.1169 -0.0520
H 1.3359 0.7656 1.9766
H 2.3159 0.4378 0.5476
H 1.6627 -0.9049 1.4851
H -0.8388 -1.5028 1.2699
H -1.0135 0.0658 2.0444
H -2.3516 -0.7203 -0.5865
H -3.1338 -0.7096 1.0086

Vibrational wavenumbers, cm⁻¹: 41, 55, 128, 169, 188, 230, 240, 311, 349, 396, 495, 645, 692, 747, 837, 898, 974, 979, 988, 1018, 1079, 1104, 1144, 1183, 1245, 1303, 1324, 1351, 1360, 1400, 1414, 1474, 1477, 1488, 1490, 1499, 1504, 3021, 3032, 3044, 3056, 3076, 3099, 3108, 3125, 3132, 3145, 3162
Zero-point energy: 402 kJ/mol
Entropy at 298.15 K (vibrations below 60 cm^-1 counted as 60): 404.6 J/(mol K)
Rotational constants (GHz): 2.544, 0.959, 0.855

CS[C@H](C)CCN(C)C, C7H17NS:

26
CS[C@H](C)CCN(C)C C7H17NS
C -2.0555 0.8879 -3.1052
S -2.0012 -0.5924 -2.0828
C -0.5343 -0.2316 -1.0732
C 0.7518 -0.2918 -1.8813
C -0.5428 -1.2288 0.0821
C 0.6219 -1.0448 1.0465
N 0.7735 0.3258 1.5126
C 1.9959 0.4487 2.2848
C -0.3609 0.7418 2.3172
H -2.9520 0.8166 -3.7163
H -2.1208 1.7791 -2.4841
H -1.1913 0.9563 -3.7615
H -0.6630 0.7749 -0.6713
H 0.7032 0.3583 -2.7531
H 1.5951 0.0353 -1.2729
H 0.9338 -1.3097 -2.2276
H -1.4928 -1.1540 0.6123
H -0.4919 -2.2445 -0.3193
H 0.4936 -1.7362 1.8972
H 1.5531 -1.3245 0.5517
H 2.8481 0.1612 1.6707
H 2.1308 1.4820 2.6003
H 1.9871 -0.1892 3.1829
H -1.2757 0.7214 1.7288
H -0.2038 1.7623 2.6623
H -0.5019 0.0960 3.1990

Vibrational wavenumbers, cm⁻¹: 48, 56, 72, 98, 165, 190, 216, 252, 259, 279, 308, 329, 363, 399, 423, 442, 551, 708, 747, 799, 857, 919, 968, 974, 983, 1008, 1053, 1069, 1093, 1116, 1129, 1146, 1187, 1205, 1244, 1291, 1311, 1315, 1352, 1363, 1391, 1407, 1413, 1443, 1471, 1475, 1485, 1489, 1494, 1496, 1503, 1507, 1514, 1518, 1522, 2919, 2933, 2940, 3035, 3036, 3043, 3057, 3066, 3074, 3082, 3090, 3113, 3119, 3121, 3129, 3130, 3143
Zero-point energy: 619 kJ/mol
Entropy at 298.15 K (vibrations below 60 cm^-1 counted as 60): 453.7 J/(mol K)
Rotational constants (GHz): 2.653, 0.619, 0.600

CSCC[C@H](C)C(C)C, C8H18S:

27
CSCC[C@H](C)C(C)C C8H18S
C -2.6995 0.7285 -2.8597
S -0.9625 0.6632 -2.3967
C -1.0219 -0.8014 -1.3377
C 0.3664 -1.1456 -0.8147
C 1.0640 -0.0473 -0.0067
C 2.4228 -0.5657 0.4557
C 0.1927 0.4994 1.1363
C 0.8667 1.6709 1.8433
C -0.2179 -0.5630 2.1513
H -3.0007 -0.1895 -3.3609
H -3.3272 0.8949 -1.9862
H -2.8207 1.5624 -3.5466
H -1.4110 -1.6335 -1.9262
H -1.7182 -0.6140 -0.5184
H 0.2849 -2.0485 -0.2032
H 1.0038 -1.4059 -1.6632
H 1.2430 0.7959 -0.6821
H 2.3137 -1.4173 1.1288
H 3.0071 -0.8997 -0.4021
H 3.0000 0.2007 0.9699
H -0.7165 0.8920 0.6714
H 1.7310 1.3432 2.4217
H 1.2022 2.4220 1.1272
H 0.1730 2.1499 2.5345
H -0.7675 -1.3841 1.6911
H 0.6520 -0.9831 2.6578
H -0.8598 -0.1243 2.9156

Vibrational wavenumbers, cm⁻¹: 46, 58, 66, 112, 171, 199, 210, 222, 246, 251, 290, 308, 312, 378, 458, 514, 547, 698, 727, 753, 842, 893, 932, 938, 964, 975, 984, 989, 1014, 1039, 1066, 1118, 1152, 1171, 1202, 1227, 1255, 1313, 1332, 1356, 1362, 1371, 1388, 1403, 1408, 1415, 1424, 1476, 1483, 1490, 1493, 1495, 1500, 1508, 1515, 1517, 1520, 3014, 3024, 3027, 3029, 3032, 3035, 3037, 3039, 3066, 3084, 3099, 3103, 3106, 3107, 3110, 3121, 3122, 3144
Zero-point energy: 648 kJ/mol
Entropy at 298.15 K (vibrations below 60 cm^-1 counted as 60): 457.4 J/(mol K)
Rotational constants (GHz): 2.093, 0.696, 0.652